Computed vibrations (gas phase, harmonic)

**CC(=O)O/C=C\C(=O)OCc1cccs1, C10H10O4S**

Frequencies (harmonic, cm-1): 16, 29, 31, 56, 70, 83, 96, 137, 178, 202, 247, 255, 343, 392, 408, 435, 501, 571, 575, 592, 636, 666, 709, 718, 741, 756, 766, 832, 858, 873, 876, 925, 981, 990, 998, 1009, 1021, 1066, 1073, 1099, 1115, 1182, 1206, 1249, 1261, 1284, 1321, 1396, 1400, 1411, 1441, 1473, 1478, 1484, 1491, 1578, 1711, 1781, 1831, 3068, 3092, 3144, 3151, 3188, 3215, 3217, 3230, 3234, 3254
Zero-point energy: 116.8 kcal/mol
Entropy at 298.15 K (vibrations below 60 cm^-1 counted as 60): 524.4 J/(mol K)
Rotational constants (GHz): 1.269, 0.209, 0.196

**CC(=O)O/C=C/C(=O)OCc1ccncc1, C11H11NO4**

Frequencies (harmonic, cm-1): 15, 25, 31, 62, 76, 90, 99, 129, 182, 212, 241, 273, 289, 349, 384, 392, 451, 481, 521, 591, 621, 662, 678, 724, 749, 760, 814, 868, 874, 882, 893, 969, 984, 995, 1004, 1005, 1009, 1016, 1047, 1072, 1093, 1110, 1141, 1212, 1238, 1240, 1254, 1255, 1306, 1312, 1349, 1374, 1411, 1413, 1446, 1479, 1486, 1497, 1532, 1614, 1650, 1711, 1776, 1840, 3068, 3090, 3143, 3152, 3172, 3177, 3187, 3192, 3210, 3227, 3231
Zero-point energy: 130.2 kcal/mol
Entropy at 298.15 K (vibrations below 60 cm^-1 counted as 60): 528.3 J/(mol K)
Rotational constants (GHz): 1.316, 0.181, 0.176